Enthalpies of isomers, calculated (gas phase, 298.15 K, machine-learned potential, ±0.3 kcal/mol):

C17H25ClFNS2

isomer: relative enthalpy (kcal/mol)
F[C@@]12CCS[C@@H]1S[C@H](/C=N/[C@@H]1CC[C@@H]3CCCC[C@@H]31)C[C@H]2Cl: 0.0
F[C@@]12CCS[C@@H]1S[C@@H](/C=N/[C@H]1CC[C@@H]3CCCC[C@@H]31)C[C@H]2Cl: 1.0
F[C@@]12CCS[C@@H]1S[C@@H](/C=N\[C@H]1CC[C@@H]3CCCC[C@@H]31)C[C@@H]2Cl: 4.4
F[C@@]12CCS[C@@H]1S[C@@H](/C=N\[C@@H]1CC[C@@H]3CCCC[C@@H]31)C[C@H]2Cl: 4.7

C13H15F3N4

FC(F)(F)c1ncnc(/C=C/[C@@]23CCC[C@@H]2CCN3)n1: 0.0
FC(F)(F)c1ncnc(/C=C\[C@@]23CCC[C@@H]2CCN3)n1: 5.0
FC(F)(F)c1ncnc(/C=C/[C@@]23CCC[C@H]2CCN3)n1: 12.3
FC(F)(F)c1ncnc(/C=C\[C@@]23CCC[C@H]2CCN3)n1: 16.0

C6H5F3O3

O=C[C@@H]1C(=O)OC[C@H]1C(F)(F)F: 0.0
O=C[C@@H]1C(=O)OC[C@@H]1C(F)(F)F: 4.3

C11H17NO3S

CCO[C@@]1(C#N)CC[C@H](OC)[C@@]1(S)C(C)=O: 0.0
CCO[C@@]1(C#N)CC[C@@H](OC)[C@]1(S)C(C)=O: 1.4
CCO[C@@]1(C#N)CC[C@H](OC)[C@]1(S)C(C)=O: 2.9
CCO[C@@]1(C#N)CC[C@@H](OC)[C@@]1(S)C(C)=O: 3.7